Calculated acidities (isolated molecules, 298.15 K, ±2 kJ/mol)

CC(=O)OOCC1CO1

ion formed: atom, deprotonation enthalpy (kJ/mol)
- [CH2-]C(=O)OOCC1CO1: C, 1520.1

CP(C)C=CC(N)=O

- CP(C)C=CC([NH-])=O: N, 1480.0